Geometry (computed, isolated molecules, Å, at the energy minimum)

21
C9H12
C -1.17 -0.05 -0.23
C -0.50 -2.40 -0.76
C -0.73 0.36 1.15
H -2.23 -0.26 -0.29
H 2.71 0.40 1.39
H -0.17 -2.59 0.26
H 0.73 -0.65 -1.02
H 0.75 -0.49 2.52
C -0.87 1.41 0.01
H 2.48 2.07 -0.44
H -0.60 -0.75 -2.15
C 1.59 1.60 -0.05
C -0.32 -0.93 -1.11
H -1.50 0.35 1.91
H -1.73 2.06 0.04
H -1.55 -2.69 -0.83
C 0.38 2.02 -0.47
C 1.72 0.62 1.02
H 0.30 2.86 -1.15
C 0.63 0.11 1.62
H 0.08 -3.04 -1.42
SMILES: CC[C@@H]1[C@@H]2C=CC=C[C@@H]21